**Geometry, computed (isolated molecules, Å, at the energy minimum)**

26
C12H13F
H 1.0876 -0.2454 -2.7624
C 0.9354 0.6640 2.4393
C 0.3825 0.1775 -2.0581
C -0.0759 1.0617 0.1498
C -1.3902 1.3031 -0.2545
C 0.3518 -1.6643 1.5030
H -2.0868 1.7511 0.4420
C -1.8140 0.9633 -1.5330
C 0.3830 1.4488 1.4987
H 1.8404 0.3501 -0.4929
H 1.2830 1.1586 3.3393
C 1.0999 -0.7921 2.4723
C 0.8087 0.5086 -0.7782
H -2.3040 0.5473 -4.1051
C 1.8537 -1.3452 3.4330
H -1.6162 -1.0583 -3.8851
H -2.8400 1.1507 -1.8224
H -0.6829 -1.3342 1.4091
H 2.3621 -0.7201 4.1537
C -1.3987 0.0090 -3.8313
H 0.8040 -1.6598 0.5136
F 0.3420 -2.9788 1.9422
H 1.9631 -2.4148 3.5154
C -0.9370 0.3918 -2.4542
H 0.2821 2.5011 1.7409
H -0.6336 0.2262 -4.5748
SMILES: C=C(/C=C\c1ccc(C)cc1)CF

28
C12H14OS
H 2.2196 1.5993 0.4588
C 1.8476 0.8605 -0.2395
H -3.3416 -1.1264 -0.4519
O -2.9326 -0.1019 3.6462
H -2.0381 1.8972 1.9867
C -3.0340 1.6135 1.6511
H 2.8861 -1.1475 -2.7466
H -1.0149 -1.3021 3.0089
H 0.4879 -1.6975 -2.7694
C 4.2020 0.5738 -1.0924
C 0.4980 0.5444 -0.2415
H 4.6957 0.0392 -0.2800
C 2.2223 -0.6729 -2.0356
H -3.7853 2.2509 2.1099
C -2.3126 -0.9052 -0.1872
C -2.0465 -0.8372 1.2535
C -1.4409 -0.7522 -1.1981
H -0.2613 -1.9353 1.4176
H 4.6896 0.2901 -2.0228
C -0.0137 -0.3981 -1.1386
C 0.8672 -0.9845 -2.0485
H -1.8266 -0.9270 -2.1967
C 2.7360 0.2493 -1.1279
H -0.1677 1.0373 0.4522
S -3.3452 -0.0641 2.2258
H -3.1121 1.6518 0.5659
C -1.0431 -1.3936 1.9309
H 4.3642 1.6383 -0.9307
SMILES: C=C(/C=C\c1ccc(C)cc1)[S@](C)=O